## Geometry, calculated (isolated molecules, Å, at the energy minimum)

17
C5H9NO2
H 2.246 2.101 -1.407
C -1.047 -0.938 1.011
O -0.198 -1.260 2.121
C -1.112 -2.252 1.645
N 0.783 1.314 0.573
C -0.360 -0.731 -0.303
O 0.540 0.949 -1.665
H -1.820 -0.219 1.259
H -1.926 -2.480 2.320
H 0.365 -1.529 -0.470
H -0.648 -3.097 1.153
H 0.585 0.871 1.464
H 1.334 2.289 -2.935
C 0.361 0.592 -0.379
H 0.724 2.999 -1.411
C 1.259 2.166 -1.860
H -1.086 -0.775 -1.116
SMILES: COC(=N)C[C@H]1CO1

16
C5H8N2O
O -0.410 -0.094 1.252
C -0.209 1.173 -1.282
N 0.390 -1.984 0.266
H -1.511 -0.283 2.923
H 1.416 -0.247 -1.451
C 0.286 -0.720 0.288
H -1.695 -1.638 1.770
N 0.860 2.926 -2.904
C 0.372 2.158 -2.191
C -0.998 -0.947 2.237
H -0.928 0.571 -1.837
H -0.228 -1.517 2.749
H 0.946 -2.276 -0.530
H -0.751 1.694 -0.496
H 1.586 0.903 -0.126
C 0.875 0.280 -0.668
SMILES: COC(=N)CCC#N